Distorted molecules: calculated positions (Å), relaxed positions (Å), forces (meV/Å, ±9) and work on the way back, half of force times distance (meV); atoms in the order of the SMILES, hydrogens last

CC(=O)N[C@H](CC=O)CP(C)C

atom x y z x0 y0 z0 Fx Fy Fz work
C1 3.443 -1.029 -1.651 3.561 -0.971 -1.596 791 7732 7416 475
C2 2.001 -0.566 -1.925 2.128 -0.621 -1.912 6555 -1884 -4812 437
O3 1.698 -0.351 -3.110 1.758 -0.355 -3.044 -813 299 1616 28
N4 1.298 -0.604 -0.884 1.275 -0.621 -0.855 289 -115 5470 77
C5 0.041 -0.192 -0.990 -0.111 -0.205 -0.998 -7722 101 951 582
C6 -0.176 1.246 -1.225 -0.178 1.310 -1.166 -3472 1575 7442 273
C7 -1.524 1.929 -1.566 -1.542 1.862 -1.460 -158 -6638 1716 315
O8 -2.482 1.153 -1.664 -2.539 1.197 -1.611 439 2228 -511 23
C9 -0.818 -0.686 0.215 -0.917 -0.750 0.178 -3503 -2196 -648 256
P10 -0.456 -0.147 1.923 -0.380 -0.147 1.844 2114 1135 254 70
C11 -1.334 -1.201 3.071 -1.277 -1.375 2.869 -443 -7685 -15505 2222
C12 -1.524 1.283 2.190 -1.503 1.286 2.094 -867 -491 -3300 149
H13 3.869 -1.693 -2.169 3.893 -1.734 -2.295 2445 -5493 -4385 418
H14 4.265 -0.117 -1.726 4.176 -0.086 -1.751 -2364 -1650 -346 84
H15 3.748 -1.233 -0.466 3.697 -1.327 -0.577 -1398 16 -2783 189
H16 1.612 -0.700 0.113 1.646 -0.693 0.078 400 26 -1816 39
H17 -0.425 -0.663 -1.822 -0.484 -0.655 -1.918 -326 -740 -889 49
H18 0.255 1.749 -0.273 0.221 1.824 -0.285 -668 -124 -1355 15
H19 0.374 1.513 -1.918 0.467 1.599 -2.002 5804 2677 -6663 665
H20 -1.554 2.961 -1.515 -1.591 2.963 -1.550 -352 2393 -393 16
H21 -1.990 -0.488 0.054 -1.976 -0.544 0.022 2484 -9 -130 20
H22 -0.847 -1.843 0.119 -0.789 -1.835 0.194 462 1622 625 43
H23 -2.255 -1.536 2.558 -2.326 -1.451 2.578 -355 681 1524 57
H24 -0.684 -2.287 2.817 -0.808 -2.352 2.766 -1535 2608 1024 -16
H25 -1.132 -1.027 3.908 -1.220 -1.081 3.916 1832 2765 12762 -104
H26 -1.310 2.097 1.533 -1.177 2.145 1.511 957 962 -28 87
H27 -2.504 1.062 1.752 -2.532 1.043 1.823 -410 -423 831 39
H28 -1.536 1.555 3.186 -1.471 1.573 3.145 -184 630 1935 -40

Sum of the work: 6468 meV. Energy above the relaxed shape: 6242 meV

OCCO/C=C/Cc1ccccc1

atom x y z x0 y0 z0 Fx Fy Fz work
O1 3.941 -1.573 -3.396 3.848 -1.467 -3.333 -2093 4617 535 359
C2 2.688 -2.038 -3.028 2.665 -2.119 -2.915 -1310 -5834 3363 441
C3 1.959 -1.527 -1.736 2.048 -1.435 -1.722 9324 5702 -3142 655
O4 1.784 -0.104 -2.297 1.725 -0.117 -2.141 -2339 -579 5350 490
C5 1.169 0.656 -1.155 1.203 0.705 -1.194 2248 2976 -9228 291
C6 0.972 0.404 0.047 0.914 0.409 0.074 -1496 -1128 6591 130
C7 0.322 1.438 0.982 0.308 1.423 1.000 1 -2168 76 17
C8 -1.044 1.015 1.454 -1.081 1.033 1.450 979 820 41 -11
C9 -2.103 0.909 0.626 -2.112 0.912 0.517 -1525 -290 -4534 254
C10 -3.375 0.449 0.947 -3.394 0.559 0.915 1366 1479 3589 11
C11 -3.625 0.319 2.325 -3.665 0.313 2.259 -522 -2841 -1433 66
C12 -2.509 0.368 3.155 -2.645 0.425 3.195 -4325 -823 4497 361
C13 -1.310 0.806 2.780 -1.363 0.783 2.791 3401 299 1531 -85
H14 3.656 -0.566 -3.350 3.622 -0.542 -3.463 1854 -2324 -488 -32
H15 1.919 -2.181 -3.777 1.935 -2.163 -3.727 222 552 -697 -11
H16 2.888 -3.089 -2.621 2.944 -3.136 -2.647 -106 587 -1141 -2
H17 1.167 -1.946 -1.364 1.145 -1.959 -1.396 -4837 -2388 1290 48
H18 2.799 -1.453 -0.856 2.759 -1.390 -0.894 -1990 -121 -1981 74
H19 0.999 1.700 -1.574 1.032 1.693 -1.601 -4 -1479 624 -3
H20 1.153 -0.516 0.592 1.075 -0.586 0.468 151 -211 -519 34
H21 0.927 1.566 1.849 0.939 1.552 1.881 677 -188 779 18
H22 0.315 2.377 0.560 0.267 2.390 0.494 -292 2031 -1358 65
H23 -1.999 1.127 -0.467 -1.901 1.094 -0.530 422 -147 948 -7
H24 -4.218 0.449 0.365 -4.184 0.477 0.181 -1357 -190 -2105 168
H25 -4.580 -0.260 2.569 -4.663 0.036 2.570 1329 1422 319 155
H26 -2.802 0.131 4.269 -2.847 0.235 4.241 1203 538 -2066 30
H27 -0.487 0.952 3.536 -0.572 0.874 3.525 -982 -311 -841 58

Sum of the work: 3574 meV. Energy above the relaxed shape: 3624 meV

COCNC(=O)[C@H](N)B(O)O

atom x y z x0 y0 z0 Fx Fy Fz work
C1 -2.866 0.157 -1.445 -2.898 0.134 -1.452 -1958 -541 -882 41
O2 -2.475 1.457 -1.169 -2.457 1.448 -1.166 887 833 629 5
C3 -1.670 1.539 0.024 -1.695 1.512 0.008 -1275 -1925 -633 47
N4 -0.408 0.916 -0.116 -0.402 0.888 -0.116 1098 -1588 525 26
C5 -0.110 -0.344 0.413 -0.126 -0.338 0.393 385 1706 -1462 17
O6 -0.916 -0.993 1.016 -0.932 -1.003 1.022 -776 -777 815 13
C7 1.313 -0.865 0.128 1.285 -0.852 0.118 -438 616 -1273 17
N8 1.494 -2.119 0.818 1.505 -2.120 0.834 671 -77 580 8
B9 2.443 0.177 0.557 2.430 0.173 0.540 -1019 246 -1032 15
O10 2.485 1.419 -0.043 2.490 1.403 -0.050 -2515 -2542 -846 17
O11 3.300 -0.228 1.470 3.327 -0.217 1.466 1353 288 912 18
H12 -3.460 -0.249 -0.617 -3.473 -0.273 -0.617 32 -36 -37 0
H13 -3.536 0.179 -2.360 -3.527 0.197 -2.335 867 54 1036 17
H14 -2.063 -0.534 -1.630 -2.058 -0.533 -1.654 624 -155 -130 3
H15 -1.555 2.559 0.209 -1.560 2.569 0.216 114 1571 302 9
H16 -2.206 1.020 0.842 -2.210 1.023 0.835 293 361 -289 1
H17 0.366 1.380 -0.554 0.346 1.396 -0.557 -32 340 -98 3
H18 1.378 -1.010 -0.986 1.337 -0.991 -0.967 -165 258 827 14
H19 0.639 -2.338 1.282 0.631 -2.354 1.299 -635 -186 432 8
H20 1.686 -2.881 0.206 1.694 -2.868 0.181 159 -333 -489 5
H21 3.155 1.942 0.264 3.220 1.930 0.283 2636 2071 1184 84
H22 3.116 -1.139 1.731 3.076 -1.122 1.717 -304 -183 -70 5

Sum of the work: 371 meV. Energy above the relaxed shape: 368 meV

O=CNC(=O)NC(F)(F)F

atom x y z x0 y0 z0 Fx Fy Fz work
O1 0.784 2.146 0.718 0.765 2.061 0.799 4605 -2556 13 65
C2 1.798 1.365 0.615 1.706 1.320 0.611 -7099 333 -786 321
N3 1.561 -0.017 0.189 1.623 0.037 0.141 5299 323 310 166
C4 0.534 -0.826 -0.168 0.479 -0.703 -0.218 -4077 874 -2245 222
O5 0.552 -1.952 -0.698 0.587 -1.833 -0.615 500 3215 2195 291
N6 -0.684 0.029 -0.136 -0.689 -0.017 -0.066 902 -4092 -260 83
C7 -1.914 -0.597 -0.346 -1.935 -0.602 -0.369 -1268 -865 -711 24
F8 -2.314 -1.669 0.425 -2.185 -1.679 0.366 1262 1107 -761 98
F9 -2.035 -1.032 -1.644 -2.035 -0.960 -1.644 -119 639 1614 23
F10 -2.812 0.355 -0.063 -2.877 0.304 -0.115 -393 -152 -641 33
H11 2.822 1.625 0.802 2.741 1.622 0.807 456 -20 0 -18
H12 2.453 -0.490 -0.088 2.476 -0.485 0.025 -970 561 691 29
H13 -0.813 0.880 0.361 -0.656 0.936 0.278 901 632 580 64

Sum of the work: 1401 meV. Energy above the relaxed shape: 1475 meV

C[S@](=O)[C@@H](N)CBr

atom x y z x0 y0 z0 Fx Fy Fz work
C1 -0.490 2.161 -0.400 -0.541 2.041 -0.399 -4206 -8325 -189 607
S2 0.607 1.005 0.511 0.607 1.005 0.511 137 768 -24 0
O3 1.841 0.910 -0.317 1.841 0.910 -0.317 130 -142 -13 0
C4 -0.248 -0.615 0.158 -0.248 -0.615 0.158 -198 170 -266 0
N5 -0.007 -1.023 -1.197 -0.007 -1.023 -1.197 -8 -29 25 0
C6 0.348 -1.655 1.088 0.348 -1.655 1.088 61 105 58 0
Br7 -0.124 -1.312 2.938 -0.124 -1.312 2.938 -2 -12 -7 0
H8 -1.500 2.053 0.117 -1.500 2.053 0.117 1239 635 -507 0
H9 -0.639 1.671 -1.417 -0.639 1.671 -1.417 425 1013 1033 0
H10 -0.114 3.041 -0.413 -0.114 3.041 -0.413 2471 5801 -72 0
H11 -1.311 -0.492 0.357 -1.311 -0.492 0.357 -17 -11 -4 0
H12 0.940 -0.753 -1.456 0.940 -0.753 -1.456 6 10 4 0
H13 -0.644 -0.575 -1.839 -0.644 -0.575 -1.839 -19 7 -22 0
H14 -0.040 -2.636 0.839 -0.040 -2.636 0.839 -25 8 -19 0
H15 1.434 -1.659 1.029 1.434 -1.659 1.029 7 1 4 0

Sum of the work: 607 meV. Energy above the relaxed shape: 548 meV